Binding of pairs of molecules (calculated, isolated molecules, best geometry found, against the relaxed molecules far apart, from a machine-learned potential, ±0.1 kcal/mol)

pair: energy gained on contact (kcal/mol) | closest contact
O=CB(O)O with c1ccccc1: 4.7 | H···C 2.49 Å
O=CC(F)F with c1ccoc1: 3.3 | H···C 2.59 Å

20
O=CB(O)O and c1ccccc1, energy gained on contact 4.7 kcal/mol
O -4.0349 -2.3086 -0.7209
C -3.2589 -2.0158 0.1753
B -2.0502 -1.0120 -0.1406
O -1.1950 -0.6869 0.8473
O -1.9563 -0.5394 -1.4063
H -3.4092 -2.4499 1.1792
H -0.4960 -0.0812 0.5742
H -2.6764 -0.9079 -1.9313
C 2.3630 -0.3198 0.0313
C 1.6580 0.1302 -1.0803
C 0.8886 1.2874 -0.9958
C 0.8260 1.9940 0.2025
C 1.5289 1.5408 1.3163
C 2.2968 0.3839 1.2304
H 2.9557 -1.2212 -0.0339
H 1.6974 -0.4229 -2.0077
H 0.3264 1.6253 -1.8540
H 0.2255 2.8901 0.2699
H 1.4732 2.0847 2.2485
H 2.8377 0.0292 2.0959

16
O=CC(F)F and c1ccoc1, energy gained on contact 3.3 kcal/mol
O 1.6615 1.6918 0.9840
C 1.3917 1.0559 -0.0009
C 2.4722 0.3566 -0.8116
F 2.2687 -0.9821 -0.7495
F 2.3475 0.7297 -2.1070
H 0.3669 0.9434 -0.3849
H 3.4741 0.5878 -0.4577
C -2.0654 0.2890 0.8259
C -1.2529 -0.7778 1.3286
C -0.8533 -1.4871 0.2452
O -1.3554 -0.9438 -0.8957
C -2.0924 0.1366 -0.5206
H -2.5581 1.0601 1.3901
H -0.9993 -0.9815 2.3532
H -0.2354 -2.3558 0.1169
H -2.5704 0.6772 -1.3160